Calculated positions (pm), a relaxed molecule. Atoms in no particular order

{"atoms": ["F", "C", "H", "N", "H", "C", "H", "H", "H", "C", "C", "C", "O", "H", "H", "N", "O", "H", "O", "H"],
 "positions": [[274.6, 104.3, -114.3], [218.1, -18.3, -144.7], [-265.6, 221.7, 216.2], [0.1, 67.0, -86.0], [46.9, 155.7, -69.4], [34.5, -173.5, -84.1], [-203.0, 83.0, 304.3], [128.2, -37.1, 48.5], [-304.5, 57.8, 160.7], [-227.6, 120.5, 205.2], [-101.4, 125.3, 123.4], [96.3, -38.2, -56.3], [0.1, 181.9, 160.4], [-191.4, 20.6, -32.5], [292.1, -95.8, -126.7], [-107.8, 63.0, 2.9], [122.3, -272.3, -58.2], [76.5, -355.4, -76.5], [-77.3, -193.7, -123.0], [189.1, -16.5, -249.6]]}

Bonds of each atom but hydrogen, with their lengths:
F1: C2 138.4
C2: F1 138.4, C12 151.8, H15 108.7, H20 108.8
N4: H5 101.7, C12 145.6, N16 139.9
C6: C12 151.3, O17 134.7, O19 120.1
C10: H3 108.7, H7 108.8, H9 108.7, C11 150.5
C11: C10 150.5, O13 122.0, N16 135.8
C12: C2 151.8, N4 145.6, C6 151.3, H8 109.6
O13: C11 122.0
N16: N4 139.9, C11 135.8, H14 100.2
O17: C6 134.7, H18 96.6
O19: C6 120.1

Double bonds: C6=O19, C11=O13

C12 [C@H]: H8, C2, C6 anticlockwise seen from N4

SMILES: CC(=O)NN[C@H](CF)C(=O)O

Atoms in the order of the SMILES: C10, C11, O13, N16, N4, C12, C2, F1, C6, O19, O17